Distorted molecules, computed positions (Å) and forces (eV/Å, ±0.009). Atoms in the order of the SMILES, hydrogens last

O[C@H]1C=CCC[C@@H]1c1cccs1

Energy above the relaxed shape: 0.28 eV

| atom | x (Å) | y (Å) | z (Å) | Fx (eV/Å) | Fy (eV/Å) | Fz (eV/Å) |
| --- | --- | --- | --- | --- | --- | --- |
| O1 | 1.93 | 0.40 | -1.31 | -0.01 | 0.00 | 0.01 |
| C2 | 0.52 | 0.28 | -1.31 | 0.03 | -0.07 | 0.02 |
| C3 | 0.14 | -0.55 | -2.50 | 0.14 | 0.13 | -0.28 |
| C4 | -0.84 | -1.44 | -2.49 | 1.04 | 0.21 | -0.15 |
| C5 | -1.59 | -1.71 | -1.25 | -4.64 | -0.28 | -1.30 |
| C6 | -1.49 | -0.67 | -0.19 | 0.80 | 0.40 | 0.53 |
| C7 | 0.00 | -0.36 | -0.02 | 0.12 | 0.28 | 0.31 |
| C8 | 0.30 | 0.51 | 1.16 | 0.05 | 0.02 | -0.02 |
| C9 | 1.34 | 0.38 | 2.05 | 0.00 | 0.00 | 0.01 |
| C10 | 1.38 | 1.42 | 3.02 | -0.02 | 0.02 | 0.01 |
| C11 | 0.37 | 2.33 | 2.85 | 0.02 | -0.04 | -0.02 |
| S12 | -0.63 | 1.92 | 1.52 | 0.02 | 0.00 | 0.01 |
| H13 | 2.18 | 0.90 | -0.53 | 0.00 | 0.00 | -0.01 |
| H14 | 0.07 | 1.28 | -1.40 | -0.01 | 0.01 | -0.01 |
| H15 | 0.73 | -0.39 | -3.40 | -0.04 | 0.09 | -0.02 |
| H16 | -1.05 | -2.02 | -3.38 | -0.10 | -0.04 | 0.10 |
| H17 | -1.45 | -2.71 | -0.89 | 0.51 | -0.58 | 0.36 |
| H18 | -2.74 | -1.75 | -1.57 | 2.13 | 0.01 | 0.60 |
| H19 | -1.90 | -1.02 | 0.76 | -0.01 | -0.06 | -0.05 |
| H20 | -2.02 | 0.25 | -0.45 | -0.01 | -0.12 | -0.12 |
| H21 | 0.55 | -1.29 | 0.11 | -0.02 | 0.01 | 0.01 |
| H22 | 2.04 | -0.43 | 2.00 | 0.00 | 0.00 | 0.00 |
| H23 | 2.11 | 1.49 | 3.81 | 0.00 | 0.00 | 0.01 |
| H24 | 0.15 | 3.20 | 3.44 | -0.01 | 0.02 | 0.01 |

O=C(O)/N=C/C=C/C1CCC1

Energy above the relaxed shape: 0.27 eV

| atom | x (Å) | y (Å) | z (Å) | Fx (eV/Å) | Fy (eV/Å) | Fz (eV/Å) |
| --- | --- | --- | --- | --- | --- | --- |
| O1 | -3.54 | -1.89 | -2.71 | -0.05 | -0.08 | -0.45 |
| C2 | -3.51 | -2.43 | -1.64 | -1.02 | -0.48 | 0.91 |
| O3 | -4.42 | -3.40 | -1.28 | 1.63 | 0.65 | 1.02 |
| N4 | -2.62 | -2.13 | -0.56 | 0.34 | -0.31 | 0.13 |
| C5 | -1.76 | -1.21 | -0.81 | -0.60 | -0.68 | 0.58 |
| C6 | -0.75 | -0.81 | 0.15 | -1.22 | -0.74 | 0.14 |
| C7 | 0.05 | 0.20 | -0.11 | 2.43 | 1.66 | -0.49 |
| C8 | 1.17 | 0.68 | 0.80 | -0.62 | -0.14 | -1.39 |
| C9 | 1.28 | 2.21 | 1.03 | 0.10 | -0.57 | 0.52 |
| C10 | 2.82 | 2.04 | 1.01 | -0.18 | -0.38 | 0.08 |
| C11 | 2.63 | 0.71 | 0.23 | -1.90 | 2.12 | -0.47 |
| H12 | -4.15 | -3.66 | -0.35 | -0.45 | 0.38 | -1.43 |
| H13 | -1.81 | -0.70 | -1.75 | 0.15 | 0.43 | -0.81 |
| H14 | -0.73 | -1.31 | 1.10 | 0.01 | -0.27 | 0.24 |
| H15 | 0.04 | 0.70 | -1.09 | -0.26 | -0.33 | 0.58 |
| H16 | 1.16 | 0.12 | 1.71 | -0.07 | -0.28 | 0.86 |
| H17 | 0.90 | 2.75 | 0.19 | 0.03 | 0.17 | -0.37 |
| H18 | 0.81 | 2.58 | 1.93 | 0.06 | 0.13 | 0.12 |
| H19 | 3.21 | 1.85 | 2.01 | -0.03 | -0.01 | 0.15 |
| H20 | 3.40 | 2.82 | 0.56 | 0.31 | 0.38 | -0.30 |
| H21 | 2.55 | 0.94 | -0.84 | 0.24 | -0.17 | 0.07 |
| H22 | 3.27 | -0.08 | 0.40 | 1.10 | -1.48 | 0.33 |